Bond dissociation enthalpy by substituent, computed (gas phase, 298.15 K, from a machine-learned potential, ±0.5 kcal/mol):

substituent: molecule; product; bond dissociation enthalpy (kcal/mol)
- hydroxy: Nc1cc2cccc(O)c2[nH]1; NC1=Cc2cccc(O)c2[N]1 + [H]; 80.2
- mercapto: Nc1cc2cccc(S)c2[nH]1; NC1=Cc2cccc(S)c2[N]1 + [H]; 82.1
- H: Nc1cc2ccccc2[nH]1; NC1=Cc2ccccc2[N]1 + [H]; 82.8
- chloro: Nc1cc2cccc(Cl)c2[nH]1; NC1=Cc2cccc(Cl)c2[N]1 + [H]; 85.2
- cyano: N#Cc1cccc2cc(N)[nH]c12; N#Cc1cccc2c1[N]C(N)=C2 + [H]; 85.5